## Vibrations (calculated, gas phase, harmonic)

### C=CO[C@@H](C)/C=C/C(C)=O, C8H12O2

Harmonic vibrations (cm^-1): 34, 67, 107, 129, 147, 150, 195, 220, 243, 292, 366, 400, 442, 525, 573, 579, 628, 711, 824, 838, 850, 872, 937, 992, 1002, 1010, 1012, 1049, 1094, 1145, 1180, 1235, 1261, 1286, 1318, 1350, 1369, 1377, 1399, 1413, 1449, 1479, 1488, 1494, 1504, 1679, 1696, 1739, 3036, 3048, 3050, 3119, 3134, 3141, 3158, 3162, 3167, 3184, 3208, 3280
Zero-point energy: 484 kJ/mol
Entropy at 298.15 K (vibrations below 60 cm^-1 counted as 60): 442.2 J/(mol K)
Rotational constants (GHz): 2.033, 0.693, 0.602

### C=CO[C@@H](C)/C=C\C(C)=O, C8H12O2

Harmonic vibrations (cm^-1): 35, 68, 110, 123, 141, 172, 219, 228, 254, 317, 371, 387, 443, 510, 603, 628, 702, 719, 762, 817, 832, 891, 935, 984, 993, 999, 1011, 1046, 1094, 1131, 1163, 1214, 1240, 1244, 1339, 1350, 1364, 1392, 1406, 1442, 1450, 1474, 1484, 1496, 1504, 1668, 1677, 1746, 3044, 3052, 3083, 3112, 3134, 3153, 3154, 3169, 3177, 3179, 3204, 3274
Zero-point energy: 484 kJ/mol
Entropy at 298.15 K (vibrations below 60 cm^-1 counted as 60): 437.6 J/(mol K)
Rotational constants (GHz): 2.176, 0.807, 0.691

### Cc1ccc(-c2cccc(N)c2)cc1, C13H13N

Harmonic vibrations (cm^-1): 22, 58, 67, 98, 181, 226, 270, 277, 292, 331, 369, 416, 432, 467, 525, 537, 570, 597, 645, 660, 704, 709, 733, 794, 809, 835, 854, 882, 893, 905, 967, 983, 987, 1008, 1013, 1038, 1061, 1064, 1093, 1132, 1139, 1186, 1204, 1242, 1254, 1295, 1325, 1342, 1347, 1352, 1417, 1433, 1488, 1496, 1503, 1527, 1561, 1613, 1639, 1654, 1664, 1669, 3038, 3104, 3126, 3166, 3169, 3170, 3173, 3187, 3188, 3191, 3202, 3565, 3668
Zero-point energy: 591 kJ/mol
Entropy at 298.15 K (vibrations below 60 cm^-1 counted as 60): 459.4 J/(mol K)
Rotational constants (GHz): 2.024, 0.335, 0.297

### COc1ccc(C(O)(O)CC(F)F)cc1, C10H12F2O3

Harmonic vibrations (cm^-1): 32, 52, 62, 98, 116, 164, 191, 204, 249, 274, 313, 328, 361, 372, 389, 426, 451, 477, 489, 514, 553, 563, 591, 620, 645, 741, 772, 824, 831, 850, 880, 957, 969, 987, 996, 1032, 1081, 1092, 1120, 1130, 1152, 1158, 1183, 1193, 1213, 1229, 1264, 1290, 1311, 1333, 1345, 1357, 1408, 1427, 1446, 1463, 1471, 1481, 1507, 1518, 1556, 1630, 1664, 3024, 3079, 3092, 3133, 3150, 3161, 3188, 3208, 3212, 3226, 3811, 3814
Zero-point energy: 559 kJ/mol
Entropy at 298.15 K (vibrations below 60 cm^-1 counted as 60): 497.6 J/(mol K)
Rotational constants (GHz): 1.616, 0.245, 0.239

### C=C(/C=C/C(F)F)C1CCC1, C9H12F2

Harmonic vibrations (cm^-1): 42, 59, 88, 101, 155, 180, 221, 279, 315, 367, 431, 496, 565, 588, 623, 640, 718, 762, 795, 866, 910, 925, 942, 945, 964, 992, 996, 1053, 1065, 1080, 1102, 1138, 1174, 1204, 1246, 1258, 1265, 1269, 1275, 1286, 1304, 1328, 1372, 1402, 1420, 1459, 1483, 1492, 1518, 1661, 1711, 3037, 3063, 3067, 3071, 3101, 3120, 3125, 3138, 3140, 3153, 3199, 3245
Zero-point energy: 502 kJ/mol
Entropy at 298.15 K (vibrations below 60 cm^-1 counted as 60): 438.3 J/(mol K)
Rotational constants (GHz): 1.966, 0.504, 0.442

### CS(=O)(=O)/C=C/C#N, C4H5NO2S

Harmonic vibrations (cm^-1): 80, 121, 132, 204, 246, 278, 309, 372, 454, 490, 525, 549, 766, 806, 848, 973, 979, 984, 1008, 1180, 1227, 1306, 1356, 1390, 1460, 1461, 1657, 2281, 3061, 3166, 3178, 3192, 3207
Zero-point energy: 235 kJ/mol
Entropy at 298.15 K (vibrations below 60 cm^-1 counted as 60): 380.9 J/(mol K)
Rotational constants (GHz): 4.408, 0.875, 0.869